# Electron affinities of radicals, calculated (gas phase, 298.15 K, ±0.02 eV)

{"radical": "[NH]C1CCC(F)C1", "anion": "[NH-]C1CCC(F)C1", "electron_affinity_ev": 1.009}
{"radical": "COC(=O)[C](C)COC(C)=O", "anion": "COC(=O)[C-](C)COC(C)=O", "electron_affinity_ev": 1.930}
{"radical": "[CH2]C(=O)OCC(C)C(=O)OC", "anion": "[CH2-]C(=O)OCC(C)C(=O)OC", "electron_affinity_ev": 1.919}
{"radical": "[NH]c1ccc(C2C(=O)NC2Cl)cc1", "anion": "[NH-]c1ccc(C2C(=O)NC2Cl)cc1", "electron_affinity_ev": 2.027}
{"radical": "Nc1ccc([C]2C(=O)NC2Cl)cc1", "anion": "Nc1ccc([C-]2C(=O)NC2Cl)cc1", "electron_affinity_ev": 2.107}